Reaction enthalpies from bond strengths (computed, gas phase, 298.15 K, bond dissociation enthalpies in kJ/mol, ±2 kJ/mol):

CC(=O)CC=CCOP(=O)(O)O + ClCl → CC(=O)CC=CCl + O=P(O)(O)OCCl; broken C-C in CC(=O)CC=CCOP(=O)(O)O 455, Cl-Cl in ClCl 242; formed C-Cl in CC(=O)CC=CCl 402, C-Cl in O=P(O)(O)OCCl 351; ΔH 697 - 753 = -56 kJ/mol

CC(=O)CC=CCO[N+](=O)[O-] + N → CC(=O)CC=CN + CO[N+](=O)[O-]; broken C-C in CC(=O)CC=CCO[N+](=O)[O-] 423, N-H in N 449; formed C-N in CC(=O)CC=CN 439, C-H in CO[N+](=O)[O-] 419; ΔH 872 - 858 = 14 kJ/mol

CC(=O)NCC=CCBr + ClCl → ClCBr + CC(=O)NCC=CCl; broken C-C in CC(=O)NCC=CCBr 424, Cl-Cl in ClCl 242; formed C-Cl in ClCBr 333, C-Cl in CC(=O)NCC=CCl 399; ΔH 666 - 732 = -66 kJ/mol

CC(=O)NCC=CCC(F)(F)F + BrBr → CC(=O)NCC=C(Br)CC(F)(F)F + Br; broken C-H in CC(=O)NCC=CCC(F)(F)F 457, Br-Br in BrBr 192; formed C-Br in CC(=O)NCC=C(Br)CC(F)(F)F 326, H-Br in Br 365; ΔH 649 - 691 = -42 kJ/mol